# Geometry (calculated, isolated molecules, Å, at the energy minimum)

## c1cnc(CS[C@H]2CCc3cc4c(cc3C2)CCCCC4)nc1, C20H24N2S

Rotational constants (GHz): 0.603, 0.096, 0.093

47
c1cnc(CS[C@H]2CCc3cc4c(cc3C2)CCCCC4)nc1
C -2.5604 -4.7878 3.1258
C -2.9595 -3.9244 2.1194
N -3.2187 -2.6345 2.3450
C -3.0681 -2.2116 3.6060
C -3.3168 -0.7598 3.8622
S -1.8011 0.2279 3.7331
C -1.3453 -0.0133 1.9956
C -2.3612 0.5322 1.0051
C -1.9376 0.1447 -0.4066
C -0.4881 0.4578 -0.6865
C -0.0247 0.4897 -2.0040
C 1.3030 0.7395 -2.3273
C 2.2167 0.9722 -1.2866
C 1.7551 0.9402 0.0231
C 0.4196 0.6869 0.3454
C -0.0058 0.6839 1.7946
C 3.6661 1.2679 -1.5641
C 3.9026 2.5711 -2.3352
C 3.6561 2.4674 -3.8362
C 2.2257 2.1385 -4.2488
C 1.7312 0.7694 -3.7697
N -2.6973 -2.9607 4.6505
C -2.4478 -4.2436 4.3975
H -2.3534 -5.8288 2.9328
H -3.0806 -4.2669 1.0997
H -4.0701 -0.3806 3.1767
H -3.6486 -0.6208 4.8883
H -1.2222 -1.0849 1.8233
H -3.3533 0.1309 1.2061
H -2.4073 1.6191 1.1111
H -2.1014 -0.9295 -0.5369
H -2.5681 0.6453 -1.1432
H -0.7322 0.3083 -2.8065
H 2.4597 1.1137 0.8298
H 0.7625 0.2046 2.4035
H -0.0905 1.7165 2.1499
H 4.1168 0.4413 -2.1233
H 4.1906 1.3185 -0.6092
H 3.2745 3.3570 -1.9076
H 4.9392 2.8789 -2.1829
H 3.9487 3.4093 -4.3053
H 4.3208 1.6996 -4.2453
H 2.1729 2.1628 -5.3392
H 1.5448 2.9113 -3.8825
H 0.8832 0.4607 -4.3822
H 2.5222 0.0313 -3.9388
H -2.1520 -4.8511 5.2432

## C=C[C@H]1CCC[C@@H](NS(=O)(=O)[C@H]2SCN[C@H]3CN[C@H]23)C1, C13H23N3O2S2

Rotational constants (GHz): 0.566, 0.155, 0.145

43
C=C[C@H]1CCC[C@@H](NS(=O)(=O)[C@H]2SCN[C@H]3CN[C@H]23)C1
C 2.0754 0.1074 5.6366
C 1.5925 0.8233 4.6219
C 1.6948 0.4815 3.1645
C 2.4797 -0.7905 2.8686
C 2.5451 -1.0577 1.3686
C 1.1521 -1.1413 0.7547
C 0.3553 0.1193 1.0557
N -0.9800 0.0057 0.4657
S -1.7837 1.2721 -0.1335
O -3.1769 1.0327 0.0740
O -1.1539 2.4785 0.2979
C -1.5559 1.1518 -1.9031
S 0.1814 1.5128 -2.3555
C 0.1674 1.0824 -4.1698
N -0.4029 -0.1858 -4.5664
C -1.7229 -0.2360 -3.9874
C -2.6979 -1.4153 -3.9144
N -3.1231 -0.9440 -2.5441
C -1.8189 -0.2169 -2.4688
C 0.2917 0.3924 2.5528
H 1.9385 0.4339 6.6572
H 2.6179 -0.8147 5.4833
H 1.0544 1.7403 4.8416
H 2.2067 1.3166 2.6683
H 1.9934 -1.6350 3.3671
H 3.4872 -0.7130 3.2807
H 3.1009 -0.2507 0.8824
H 3.0930 -1.9800 1.1728
H 1.2078 -1.2797 -0.3258
H 0.6201 -2.0041 1.1702
H 0.8358 0.9662 0.5633
H -1.5957 -0.7129 0.8165
H -2.2294 1.9088 -2.3119
H 1.2183 1.1397 -4.4418
H -0.3732 1.8770 -4.6804
H 0.1621 -0.9471 -4.2061
H -2.2789 0.6244 -4.3737
H -2.2005 -2.3802 -3.8166
H -3.4857 -1.4791 -4.6598
H -3.8806 -0.2742 -2.6400
H -1.0914 -0.9066 -2.0330
H -0.2615 1.3167 2.7255
H -0.2584 -0.4189 3.0426